Isomers of C17H17N (computed, gas phase, 298.15 K, ±1.2 kJ/mol)

| isomer | enthalpy above the lowest of these (kJ/mol) |
| --- | --- |
| C(=C/[C@@H]1C[C@H]1c1ccncc1)/Cc1ccccc1 | 4 |
| C(=C\[C@@H]1C[C@@H]1c1ccncc1)/Cc1ccccc1 | 0 |
| C(=C/[C@@H]1C[C@@H]1c1ccncc1)/Cc1ccccc1 | 5 |
| C(=C\[C@@H]1C[C@H]1c1ccncc1)/Cc1ccccc1 | 7 |